## Enthalpies of homolysis, computed (isolated molecules, 298.15 K, from a machine-learned potential, ±0.02 eV)

### O=C(O)c1nc2ccc([N+](=O)[O-])cc2[nH]1

bond: radicals formed; enthalpy of homolysis (eV)
C-O: O=[C]c1nc2ccc([N+](=O)[O-])cc2[nH]1 + [OH]; 4.899
C-C: O=[C]O + O=[N+]([O-])c1ccc2n[c][nH]c2c1; 4.780
O-H: [O]C(=O)c1nc2ccc([N+](=O)[O-])cc2[nH]1 + [H]; 4.963
C-H: O=C(O)c1nc2[c]cc([N+](=O)[O-])cc2[nH]1 + [H]; 5.016
C-H: O=C(O)c1nc2c[c]c([N+](=O)[O-])cc2[nH]1 + [H]; 5.030
C-H: O=C(O)c1nc2ccc([N+](=O)[O-])[c]c2[nH]1 + [H]; 5.070
N-H: O=C(O)C1=Nc2ccc([N+](=O)[O-])cc2[N]1 + [H]; 4.713
C-N: O=C(O)c1nc2cc[c]cc2[nH]1 + O=[N+][O-]; 3.170

### COC1CC(O)CO1

C-O: [CH3] + [O]C1CC(O)CO1; 3.721
C-O: C[O] + OC1C[CH]OC1; 3.951
C-O: COC1C[CH]CO1 + [OH]; 4.164
C-H: [CH2]OC1CC(O)CO1 + [H]; 4.291
C-H: CO[C]1CC(O)CO1 + [H]; 4.255
C-H: COC1[CH]C(O)CO1 + [H]; 4.448
C-H: COC1C[C](O)CO1 + [H]; 4.262
O-H: COC1CC([O])CO1 + [H]; 4.675
C-H: COC1CC(O)[CH]O1 + [H]; 4.125